Bonds broken and formed, computed (gas phase, 298.15 K, bond dissociation enthalpies in kJ/mol, from a machine-learned potential, ±2 kJ/mol):

NC(=O)C1C(=O)NC(=O)C1[SiH3] + hydrogen sulfide, S → O=C1NC(=O)C(S)C1[SiH3] + formamide, NC=O
Broken: C-C in NC(=O)C1C(=O)NC(=O)C1[SiH3] 342.1, S-H in hydrogen sulfide, S 380.5
Formed: C-S in O=C1NC(=O)C(S)C1[SiH3] 274.4, C-H in formamide, NC=O 392.6
ΔH = 722.6 - 667.0 = 55.6 kJ/mol